Distorted molecules, computed positions (Å), displacements from the relaxed shape (Å), forces (eV/Å, ±0.009) and work on the way back, half of force times distance (eV). Atoms in the order of the SMILES, hydrogens last

# O=C(S)/C=C\[C@H](O)C(F)F

atom	x (Å)	y (Å)	z (Å)	dx (Å)	dy (Å)	dz (Å)	Fx (eV/Å)	Fy (eV/Å)	Fz (eV/Å)	work (eV)
O1	-1.76	1.20	-0.03	-0.01	-0.06	0.05	0.59	3.36	2.08	0.05
C2	-1.90	0.21	-0.63	0.03	0.00	0.05	-0.74	-3.82	-2.71	0.08
S3	-3.50	-0.33	-1.28	0.03	-0.03	-0.04	-0.77	1.71	0.88	0.05
C4	-0.84	-0.78	-1.02	0.03	-0.02	-0.01	-4.05	0.21	-1.31	0.06
C5	0.32	-0.74	-0.49	-0.03	0.02	-0.03	5.39	-1.99	1.11	0.12
C6	0.82	0.23	0.51	-0.01	-0.02	-0.05	-0.03	1.67	0.65	0.03
O7	1.01	1.57	0.04	0.00	0.03	0.01	-0.63	-0.57	-0.24	0.01
C8	2.06	-0.17	1.21	-0.11	0.00	0.09	3.11	-0.97	-4.72	0.38
F9	3.01	-0.38	0.12	-0.06	-0.02	-0.01	-0.44	0.50	0.43	-0.01
F10	2.06	-1.37	1.72	0.03	-0.01	-0.05	-1.05	-0.99	1.58	0.05
H11	-4.18	0.82	-0.76	-0.04	0.03	0.01	0.88	-1.58	-0.71	0.04
H12	-1.16	-1.58	-1.70	-0.03	-0.05	0.03	0.19	0.29	0.16	0.01
H13	1.09	-1.54	-0.72	0.04	-0.02	0.04	-1.28	1.13	0.04	0.04
H14	0.16	0.30	1.32	0.03	0.03	-0.09	-1.70	-0.05	1.10	0.08
H15	0.09	1.86	-0.12	-0.03	-0.02	0.00	0.73	0.03	0.14	0.01
H16	2.62	0.54	1.74	0.05	-0.03	-0.08	-0.19	1.09	1.53	0.08

Sum of the work: 1.09 eV. Energy above the relaxed shape: 1.08 eV

# C=C(C)CCN

atom	x (Å)	y (Å)	z (Å)	dx (Å)	dy (Å)	dz (Å)	Fx (eV/Å)	Fy (eV/Å)	Fz (eV/Å)	work (eV)
C1	1.81	-0.68	0.29	-0.05	-0.01	0.03	3.37	-1.63	-0.56	0.08
C2	0.94	0.24	0.03	0.03	0.00	0.02	-2.37	1.34	-0.15	0.04
C3	0.92	1.07	-1.23	0.01	0.01	0.01	-0.03	-0.92	-0.77	0.01
C4	-0.23	0.48	0.98	-0.01	0.01	0.01	-0.61	-0.97	-0.80	0.01
C5	-1.61	-0.04	0.42	-0.05	-0.01	-0.01	2.06	1.06	-1.05	0.05
N6	-1.52	-1.46	0.25	0.00	0.02	-0.01	0.02	-0.58	0.09	0.01
H7	2.68	-0.79	-0.45	0.01	0.05	-0.01	-1.14	-0.10	1.05	0.01
H8	1.87	-1.29	1.20	0.02	-0.03	0.03	-0.31	0.43	-0.55	0.02
H9	1.83	0.87	-1.86	0.05	0.02	-0.01	-0.72	0.14	0.42	0.02
H10	0.00	0.86	-1.85	-0.02	-0.01	-0.01	0.92	0.12	0.57	0.01
H11	0.89	2.12	-1.00	-0.01	-0.01	0.00	0.03	0.48	0.10	0.00
H12	-0.05	-0.06	1.90	-0.03	-0.02	-0.02	0.12	-0.12	0.28	0.00
H13	-0.31	1.51	1.19	0.00	-0.03	0.01	-0.10	0.96	0.19	0.01
H14	-1.82	0.54	-0.52	-0.01	0.02	-0.03	-0.05	-0.36	0.58	0.01
H15	-2.33	0.22	1.15	0.01	0.02	-0.01	-0.97	0.12	0.68	0.01
H16	-0.75	-1.71	-0.36	0.00	0.02	-0.02	0.01	0.09	0.02	0.00
H17	-2.35	-1.84	-0.15	0.01	-0.02	0.02	-0.24	-0.07	-0.10	0.00

Sum of the work: 0.30 eV. Energy above the relaxed shape: 0.26 eV

# CN(/C=C\[SiH3])CF

atom	x (Å)	y (Å)	z (Å)	dx (Å)	dy (Å)	dz (Å)	Fx (eV/Å)	Fy (eV/Å)	Fz (eV/Å)	work (eV)
C1	0.42	-1.16	0.76	-0.02	-0.05	0.05	1.56	0.39	-4.84	0.15
N2	0.94	0.07	0.06	-0.09	0.01	-0.02	4.89	-1.99	0.23	0.23
C3	0.30	1.06	-0.55	0.08	0.06	-0.04	-7.83	-0.67	1.34	0.36
C4	-1.14	1.20	-0.46	-0.02	0.06	0.00	4.03	-1.71	0.64	0.09
Si5	-2.49	0.22	0.37	0.01	0.02	0.03	0.15	-0.05	-0.64	0.01
C6	2.30	-0.07	-0.36	-0.04	0.02	0.07	-0.68	0.12	-2.20	0.06
F7	2.42	-0.92	-1.53	0.05	-0.03	0.05	-0.47	0.16	0.46	0.00
H8	1.24	-1.72	1.15	0.01	-0.05	-0.05	0.16	0.11	0.48	0.01
H9	-0.10	-1.76	0.00	-0.04	-0.01	0.01	0.17	-0.05	0.32	0.00
H10	-0.25	-0.76	1.37	0.02	0.03	-0.10	-2.88	0.92	3.59	0.19
H11	0.76	1.81	-1.10	-0.04	0.07	-0.03	1.50	0.80	-0.68	-0.01
H12	-1.43	2.07	-0.93	0.03	0.04	0.06	-0.86	1.70	-0.96	0.01
H13	-2.54	-1.21	0.00	0.01	0.01	0.06	0.19	0.01	0.05	0.00
H14	-3.77	0.74	-0.14	-0.02	-0.10	-0.05	-0.14	0.25	0.07	0.01
H15	-2.48	0.28	1.83	-0.03	0.04	0.02	0.01	0.07	0.24	0.00
H16	2.98	-0.57	0.28	0.01	0.02	-0.02	0.26	-0.21	1.32	0.01
H17	2.69	0.86	-0.76	-0.05	-0.02	-0.05	-0.07	0.16	0.56	0.01

Sum of the work: 1.15 eV. Energy above the relaxed shape: 1.19 eV

# C=C(CO/C=C/C=O)OC(F)(F)F

atom	x (Å)	y (Å)	z (Å)	dx (Å)	dy (Å)	dz (Å)	Fx (eV/Å)	Fy (eV/Å)	Fz (eV/Å)	work (eV)
C1	1.28	1.27	-1.36	-0.30	0.11	0.01	7.63	1.64	-5.24	1.08
C2	0.84	1.18	-0.20	-0.02	0.04	0.06	-2.93	0.63	4.95	-0.19
C3	-0.10	0.08	0.24	-0.02	0.02	0.07	-1.27	4.00	-5.99	0.16
O4	-0.06	-0.99	-0.89	0.01	-0.03	-0.08	7.13	12.06	-0.34	0.13
C5	-0.78	-1.84	-0.67	0.08	0.18	-0.09	-11.34	-17.08	4.14	2.18
C6	-1.71	-2.45	0.65	-0.03	-0.22	0.18	6.98	10.24	-2.87	1.49
C7	-2.33	-3.60	0.55	0.12	-0.13	0.06	-5.53	2.21	7.67	0.25
O8	-3.25	-3.68	1.47	-0.03	0.10	0.10	1.49	-2.06	-1.77	0.21
O9	0.91	2.22	0.77	0.09	0.12	0.03	-6.40	-9.18	-0.45	0.85
C10	1.61	3.22	0.68	0.03	0.01	0.04	-1.93	0.76	-8.34	0.19
F11	1.41	3.90	1.57	0.06	-0.04	-0.14	-3.89	9.63	12.86	1.21
F12	2.77	2.98	0.69	-0.11	0.05	0.10	11.88	-2.98	-1.82	0.82
F13	1.30	3.97	-0.39	0.01	0.03	0.05	-0.27	0.42	-2.61	0.06
H14	2.24	2.06	-1.51	0.00	0.09	0.11	-3.17	-1.81	-0.08	0.09
H15	1.51	0.34	-1.88	0.02	0.02	0.16	-0.97	0.49	-0.41	0.04
H16	0.34	-0.35	0.97	0.11	0.00	-0.16	1.67	-3.09	5.31	0.33
H17	-1.09	0.60	0.30	0.00	0.14	0.02	0.55	-1.49	0.36	0.10
H18	-0.82	-2.77	-1.45	-0.03	-0.03	-0.07	0.41	2.33	1.20	0.08
H19	-1.88	-1.55	1.32	-0.08	0.00	0.03	-0.07	-2.10	-0.33	0.00
H20	-2.31	-3.96	-0.32	-0.03	0.18	0.06	0.04	-4.61	-6.26	0.60

Sum of the work: 9.68 eV. Energy above the relaxed shape: 9.64 eV

# COC(=O)N(OC(F)(F)F)C(=O)O

atom	x (Å)	y (Å)	z (Å)	dx (Å)	dy (Å)	dz (Å)	Fx (eV/Å)	Fy (eV/Å)	Fz (eV/Å)	work (eV)
C1	2.73	-0.66	0.35	0.09	0.01	-0.09	-6.49	-1.88	7.22	0.63
O2	1.37	-0.36	-0.15	-0.04	-0.10	0.03	6.48	2.68	-6.14	0.36
C3	0.35	-0.58	0.44	0.02	0.01	-0.05	-2.95	0.16	-0.08	0.03
O4	0.31	-1.13	1.44	-0.01	0.10	-0.09	-0.09	-4.31	7.84	0.57
N5	-0.82	-0.20	-0.12	0.02	-0.08	-0.03	-1.62	1.97	-0.72	0.08
O6	-0.64	0.44	-1.27	0.06	-0.01	0.08	-0.60	3.83	-3.12	0.16
C7	-0.75	1.90	-1.22	0.03	0.08	0.05	-2.27	-0.59	-5.20	0.19
F8	-2.07	2.34	-0.88	-0.14	0.11	-0.11	4.21	-1.20	-0.10	0.36
F9	-0.57	2.30	-2.62	0.08	0.05	-0.12	-1.02	-1.52	3.51	0.29
F10	0.25	2.45	-0.65	0.06	0.13	-0.13	-0.34	0.47	1.85	0.10
C11	-2.16	-0.54	0.13	0.00	0.13	-0.02	-2.25	-4.60	0.59	0.30
O12	-3.08	-0.53	-0.71	-0.04	-0.07	-0.10	3.52	0.93	3.58	0.28
O13	-2.20	-1.29	1.39	0.04	0.07	0.12	-0.42	1.70	-2.66	0.11
H14	2.63	-0.16	1.44	-0.11	0.03	0.03	0.89	-1.21	-2.23	0.10
H15	2.71	-1.75	0.54	0.05	0.00	-0.01	0.65	0.77	-0.48	-0.02
H16	3.46	-0.24	-0.13	0.04	0.10	0.11	3.14	2.01	-3.28	0.02
H17	-1.27	-1.49	1.70	0.09	-0.05	0.02	-0.83	0.80	-0.58	0.06

Sum of the work: 3.61 eV. Energy above the relaxed shape: 3.66 eV

# [N-]=[N+]=NC(=O)CC(=O)OCN

atom	x (Å)	y (Å)	z (Å)	dx (Å)	dy (Å)	dz (Å)	Fx (eV/Å)	Fy (eV/Å)	Fz (eV/Å)	work (eV)
N1	-2.99	-4.34	-0.10	-0.06	-0.13	-0.05	9.33	5.89	2.94	0.74
N2	-1.87	-3.65	0.23	0.11	0.00	0.06	-8.24	-6.37	-2.50	0.53
N3	-0.73	-3.18	0.53	0.16	-0.07	0.04	-2.73	1.12	-1.87	0.30
C4	-0.72	-1.83	-0.12	0.03	0.00	0.00	-2.12	1.76	-0.60	0.03
O5	-1.56	-1.19	-0.83	0.02	0.13	0.00	2.60	-3.58	2.58	0.21
C6	0.51	-1.16	0.36	-0.07	0.06	0.12	1.85	-2.92	-5.87	0.50
C7	0.45	0.14	-0.26	-0.23	-0.04	0.04	8.69	4.70	-5.35	1.20
O8	1.39	0.49	-1.28	0.13	0.01	0.03	-5.35	-2.53	4.04	0.30
O9	0.06	1.14	0.44	0.03	0.10	-0.05	-2.90	-1.78	2.24	0.19
C10	-0.08	2.45	-0.08	-0.07	0.03	-0.06	1.56	1.33	5.12	0.19
N11	1.14	3.12	0.15	-0.07	-0.01	0.08	-0.68	-1.05	-13.93	0.53
H12	1.44	-1.81	-0.29	0.08	0.02	-0.09	-2.49	1.95	2.15	0.18
H13	0.65	-1.20	1.36	-0.04	0.04	0.04	0.48	-0.04	3.15	-0.05
H14	-0.39	2.30	-1.04	-0.05	-0.06	0.01	-0.62	0.67	-2.42	0.02
H15	-0.77	2.94	0.69	0.00	0.06	0.09	0.19	-0.85	-1.74	0.10
H16	1.56	3.16	0.90	0.01	-0.04	-0.11	3.82	0.24	9.80	0.52
H17	1.98	2.69	-0.56	0.07	-0.03	-0.04	-3.37	1.49	2.25	0.19

Sum of the work: 5.66 eV. Energy above the relaxed shape: 6.57 eV

# N=C(CCl)COC(F)(F)F

atom	x (Å)	y (Å)	z (Å)	dx (Å)	dy (Å)	dz (Å)	Fx (eV/Å)	Fy (eV/Å)	Fz (eV/Å)	work (eV)
N1	0.60	2.24	0.78	0.08	0.04	-0.12	0.89	6.47	5.73	0.18
C2	0.22	1.11	0.84	-0.17	0.16	0.10	3.13	-10.14	-2.96	1.23
C3	0.62	-0.16	1.87	0.20	-0.04	0.06	-22.68	17.64	3.07	2.53
Cl4	0.73	0.32	3.56	-0.02	-0.22	0.14	0.30	0.62	0.26	0.05
C5	0.23	0.43	-0.66	0.00	-0.01	0.01	-3.01	0.27	3.47	-0.02
O6	-0.91	-0.68	-0.49	-0.18	-0.05	0.15	3.43	2.42	-4.23	0.69
C7	-1.05	-1.19	-1.87	-0.11	0.04	-0.05	2.12	7.02	2.72	0.04
F8	-1.76	-2.11	-1.67	0.09	0.07	-0.02	-9.15	-6.58	0.10	0.64
F9	-0.01	-1.75	-2.26	-0.18	0.05	0.05	5.86	-0.19	-2.46	0.59
F10	-1.42	-0.23	-2.87	-0.04	0.15	-0.12	0.25	-1.92	2.37	0.29
H11	0.76	2.47	1.95	0.08	0.06	0.07	-0.01	-0.08	-3.64	0.13
H12	1.16	-0.76	1.80	-0.03	0.09	0.22	15.93	-16.76	-3.89	1.42
H13	-0.71	-0.79	1.84	-0.18	-0.15	0.00	4.09	1.42	-0.01	0.47
H14	1.28	0.17	-1.01	0.09	0.12	0.02	-1.76	-0.25	0.45	0.09
H15	-0.32	1.19	-1.17	-0.21	-0.06	0.14	0.60	0.07	-1.00	0.14

Sum of the work: 8.48 eV. Energy above the relaxed shape: 8.43 eV